## Calculated geometry and vibrations of CC(=O)[C@@H](NO)NC(=O)c1nnns1, C5H7N5O3S (gas phase, Å, at the energy minimum)

Vibrational wavenumbers, cm⁻¹: 36, 48, 69, 77, 91, 128, 145, 184, 200, 237, 264, 296, 343, 430, 457, 482, 522, 548, 580, 636, 657, 681, 724, 757, 775, 808, 858, 893, 941, 976, 1010, 1048, 1073, 1106, 1142, 1164, 1221, 1254, 1286, 1355, 1358, 1390, 1406, 1452, 1468, 1478, 1501, 1549, 1732, 1786, 3043, 3057, 3131, 3173, 3493, 3548, 3699
Zero-point energy: 381 kJ/mol
Entropy at 298.15 K (vibrations below 60 cm^-1 counted as 60): 495.3 J/(mol K)
Rotational constants (GHz): 1.444, 0.312, 0.280

21
CC(=O)[C@@H](NO)NC(=O)c1nnns1
H 0.3311 0.1971 1.1987
O -2.3299 -0.2615 -0.7463
H -0.5056 -3.5140 -1.1330
O 0.9698 1.5165 -1.6069
S 2.0525 3.8711 0.0328
H -0.9602 0.1103 -2.1255
C -0.0738 -0.8530 -0.5960
C 0.8506 1.3752 -0.4002
C -1.0200 -3.2183 -0.2202
C -0.3901 -1.9986 0.3722
O -0.1263 -1.8776 1.5461
N -1.1844 -0.6509 -1.4923
C 1.3184 2.4356 0.5379
N 0.2886 0.3060 0.1929
N 2.2021 4.3477 1.6284
H -2.0778 0.5235 -0.2404
N 1.7259 3.4684 2.4308
H 0.7682 -1.1464 -1.2307
H -1.0083 -4.0206 0.5100
H -2.0445 -2.9737 -0.4983
N 1.2137 2.3631 1.8400